# Calculated electron affinities of radicals (gas phase, 298.15 K, ±0.5 kcal/mol)

radical: anion, electron affinity (kcal/mol)
[C]#CCCC(C)ON=O: [C-]#CCCC(C)ON=O, 73.1
[C]#CCCC(C)OOC: [C-]#CCCC(C)OOC, 72.0
[C]#CCCC(C)S: [C-]#CCCC(C)S, 72.3
C#CCCC(C)[S]: C#CCCC(C)[S-], 53.0